# Molecules in contact, calculated (isolated molecules, best geometry found, against the relaxed molecules far apart, ±0.4 kJ/mol)

pair: energy gained on contact (kJ/mol) | closest contact
CC[C@@H](C)CF with ClC(Cl)Cl (chloroform): 21.4 | F···H 2.17 Å
C=C(C)P(C)C with OC=O: 37.3 | P···H 2.29 Å
O=C(O)C1=CC1 with O=c1cccc[nH]1 (2-pyridone): 81.3 | H···O 1.59 Å

22
CC[C@@H](C)CF and ClC(Cl)Cl, energy gained on contact 21.4 kJ/mol
C 1.138 0.345 2.110
C 0.242 -0.586 1.305
C 0.507 -0.534 -0.197
C 1.904 -1.024 -0.563
C -0.499 -1.371 -0.952
F -1.803 -0.929 -0.702
H 1.043 1.372 1.755
H 0.867 0.330 3.165
H 2.187 0.061 2.037
H 0.372 -1.618 1.648
H -0.801 -0.325 1.485
H 0.398 0.501 -0.534
H 2.669 -0.398 -0.110
H 2.060 -1.009 -1.641
H 2.057 -2.047 -0.211
H -0.455 -2.415 -0.640
H -0.345 -1.305 -2.029
Cl -3.780 3.015 -1.569
C -2.344 2.084 -1.166
Cl -1.589 2.700 0.303
Cl -1.197 2.095 -2.505
H -2.629 1.058 -0.987

22
C=C(C)P(C)C and OC=O, energy gained on contact 37.3 kJ/mol
C -2.070 -0.092 -1.804
C -1.304 -0.744 -0.922
C -1.515 -2.198 -0.608
P 0.013 0.209 -0.094
C -0.418 0.007 1.675
C 1.449 -0.921 -0.193
H -2.883 -0.590 -2.319
H -1.901 0.952 -2.028
H -1.675 -2.354 0.459
H -0.644 -2.789 -0.893
H -2.380 -2.587 -1.144
H -1.361 0.509 1.883
H -0.495 -1.040 1.966
H 0.368 0.483 2.261
H 1.745 -1.053 -1.232
H 2.272 -0.453 0.347
H 1.241 -1.894 0.250
O 1.325 3.187 -0.240
C 2.220 3.035 0.727
O 2.387 2.037 1.380
H 0.822 2.342 -0.329
H 2.802 3.952 0.860

22
O=C(O)C1=CC1 and O=c1cccc[nH]1, energy gained on contact 81.3 kJ/mol
O -0.322 -0.122 -1.443
C 0.075 -1.267 -1.602
O 0.630 -2.013 -0.679
C -0.035 -1.944 -2.893
C 0.202 -2.988 -3.623
C -0.519 -1.849 -4.307
H 0.679 -1.521 0.198
H 0.614 -3.974 -3.726
H 0.024 -1.233 -5.015
H -1.579 -1.947 -4.510
O 0.802 -0.871 1.646
C 0.444 0.272 1.980
C 0.570 0.805 3.308
C 0.150 2.069 3.595
C -0.419 2.896 2.593
C -0.534 2.385 1.339
N -0.116 1.124 1.059
H 1.006 0.158 4.053
H 0.252 2.449 4.602
H -0.756 3.896 2.807
H -0.952 2.932 0.508
H -0.215 0.745 0.111